Distorted molecules: computed positions (bohr) and forces (hartree/bohr, ±0.00018); atoms in the order of the SMILES, hydrogens last

**O=[N+]([O-])c1ccc(-c2nccc([SiH3])n2)cc1**

Energy above the relaxed shape: 0.0193 hartree

O1: at (-0.839, -1.306, -10.454); force (-0.0070, 0.0223, -0.0199)
N2: at (-0.075, -2.678, -8.798); force (-0.0210, 0.0258, 0.0080)
O3: at (0.621, -4.777, -9.153); force (0.0225, -0.0517, 0.0007)
C4: at (-0.188, -1.694, -6.232); force (-0.0011, 0.0245, 0.0019)
C5: at (0.571, -3.225, -4.261); force (0.0101, -0.0024, 0.0216)
C6: at (0.624, -2.235, -1.811); force (-0.0251, 0.0383, -0.0278)
C7: at (-0.270, 0.321, -1.374); force (0.0145, -0.0365, -0.0040)
C8: at (-0.328, 1.281, 1.239); force (-0.0028, 0.0009, -0.0053)
N9: at (-1.175, 3.637, 1.526); force (-0.0036, 0.0246, 0.0117)
C10: at (-1.191, 4.616, 3.851); force (0.0105, -0.0443, 0.0061)
C11: at (-0.411, 3.119, 5.992); force (-0.0169, 0.0388, -0.0485)
C12: at (0.375, 0.733, 5.455); force (0.0135, -0.0224, 0.0004)
Si13: at (1.544, -1.473, 7.962); force (-0.0039, -0.0201, -0.0050)
N14: at (0.433, -0.219, 3.066); force (0.0033, -0.0022, 0.0149)
C15: at (-1.065, 1.809, -3.371); force (0.0189, -0.0652, -0.0465)
C16: at (-0.984, 0.806, -5.908); force (0.0064, -0.0160, 0.0593)
H17: at (1.197, -5.146, -4.625); force (-0.0022, 0.0050, -0.0006)
H18: at (1.163, -3.334, -0.251); force (0.0074, -0.0118, 0.0162)
H19: at (-1.862, 6.500, 4.015); force (-0.0037, 0.0134, 0.0034)
H20: at (-0.449, 3.978, 7.789); force (0.0015, 0.0017, 0.0200)
H21: at (1.355, -0.227, 10.402); force (0.0001, 0.0047, 0.0070)
H22: at (4.188, -2.336, 7.515); force (-0.0058, 0.0039, -0.0008)
H23: at (-0.187, -3.725, 7.923); force (0.0069, 0.0068, 0.0010)
H24: at (-1.775, 3.570, -3.098); force (-0.0169, 0.0489, 0.0099)
H25: at (-1.670, 1.899, -7.393); force (-0.0057, 0.0132, -0.0240)

**Oc1ccc(-c2ccc(Cl)cc2)cc1**

Energy above the relaxed shape: 0.3041 hartree

O1: at (-7.769, -4.292, 0.210); force (-0.0024, 0.3886, -0.0342)
C2: at (-5.160, -3.070, -0.220); force (-0.0659, -0.1162, 0.0798)
C3: at (-5.456, -0.808, -1.071); force (0.1094, 0.1249, -0.0261)
C4: at (-3.050, 0.957, -1.138); force (-0.0171, -0.1622, 0.0528)
C5: at (-0.880, -0.347, -0.158); force (-0.0207, 0.0031, 0.0442)
C6: at (1.454, 1.010, 0.221); force (0.0652, -0.1237, -0.0890)
C7: at (3.862, -0.512, -0.709); force (-0.0240, 0.2502, 0.0774)
C8: at (6.173, 1.160, -0.532); force (-0.0426, -0.0569, -0.0149)
C9: at (6.461, 3.699, -0.011); force (-0.1504, 0.0029, 0.0046)
Cl10: at (9.062, 5.395, 0.331); force (0.0201, 0.0081, 0.0003)
C11: at (3.631, 4.984, 0.389); force (0.0989, -0.0190, 0.0033)
C12: at (1.424, 3.490, 0.266); force (0.0340, 0.1210, 0.0559)
C13: at (-0.846, -2.765, 1.280); force (-0.1051, -0.0324, -0.0560)
C14: at (-3.071, -4.376, 1.132); force (-0.0090, 0.0996, -0.0476)
H15: at (-7.558, -5.734, 0.282); force (0.0539, -0.3755, 0.0188)
H16: at (-6.927, 0.313, -1.700); force (-0.0439, -0.0042, -0.0094)
H17: at (-3.029, 2.613, -2.089); force (0.0025, 0.0504, -0.0235)
H18: at (3.763, -2.312, -0.927); force (0.0036, -0.1127, -0.0182)
H19: at (7.626, -0.057, -1.019); force (0.0462, -0.0088, -0.0050)
H20: at (3.901, 6.947, 1.188); force (-0.0180, -0.0227, -0.0165)
H21: at (-0.122, 4.553, 1.225); force (0.0001, -0.0142, -0.0212)
H22: at (0.501, -4.155, 1.571); force (0.0573, 0.0043, 0.0175)
H23: at (-3.408, -6.274, 1.739); force (0.0081, -0.0046, 0.0071)

**COC(=O)C1=C[C@@H]1CN**

Energy above the relaxed shape: 0.1874 hartree

C1: at (-4.711, -0.038, -4.230); force (-0.1091, -0.0710, -0.1401)
O2: at (-2.606, 1.101, -3.588); force (0.0526, 0.0340, -0.0336)
C3: at (-1.670, 0.179, -1.602); force (0.0263, 0.0058, 0.1631)
O4: at (-2.919, -1.047, -0.068); force (-0.0012, -0.0188, -0.0242)
C5: at (0.675, 1.241, -0.263); force (0.0004, 0.0435, -0.1467)
C6: at (2.937, 2.257, -0.907); force (-0.0588, 0.0030, 0.0087)
C7: at (2.286, 1.916, 1.801); force (0.0042, -0.1022, -0.0332)
C8: at (3.000, -0.612, 2.617); force (0.2004, -0.0588, 0.0874)
N9: at (1.737, -1.894, 4.633); force (-0.0912, 0.0667, -0.0479)
H10: at (-5.106, -2.191, -4.366); force (0.0395, 0.0264, 0.0122)
H11: at (-5.213, 0.474, -6.365); force (0.0226, -0.0053, 0.0384)
H12: at (-6.499, 0.367, -3.542); force (-0.0229, 0.0319, 0.0437)
H13: at (4.039, 3.275, -2.240); force (0.0088, -0.0012, -0.0039)
H14: at (1.753, 2.955, 3.245); force (-0.0214, 0.0689, 0.0609)
H15: at (5.195, -0.137, 3.816); force (-0.0439, -0.0070, -0.0250)
H16: at (4.161, -2.048, 1.320); force (-0.0429, 0.0373, 0.0033)
H17: at (0.043, -2.300, 3.748); force (0.0020, -0.0075, 0.0219)
H18: at (2.364, -3.379, 5.425); force (0.0347, -0.0457, 0.0149)

**CC(C)C/C=C/N=[N+]=[N-]**

Energy above the relaxed shape: 0.1521 hartree

C1: at (-2.020, -0.474, -2.743); force (0.1604, -0.0431, 0.0451)
C2: at (0.514, 1.285, -2.313); force (-0.0812, 0.0393, 0.0354)
C3: at (2.249, 1.527, -4.533); force (0.0434, -0.0302, 0.0615)
C4: at (1.767, 0.603, 0.377); force (-0.0110, 0.0417, -0.0725)
C5: at (-0.020, 0.929, 2.570); force (0.0873, -0.1749, -0.0299)
C6: at (-0.131, -1.418, 3.737); force (-0.1522, 0.3470, 0.1241)
N7: at (-1.944, -1.125, 6.131); force (0.0305, -0.0106, -0.0600)
N8: at (-2.440, -3.160, 7.134); force (0.0107, -0.0152, 0.0510)
N9: at (-2.738, -4.675, 8.671); force (-0.0073, 0.0047, -0.0275)
H10: at (-2.823, -0.425, -1.012); force (-0.0440, 0.0026, 0.0461)
H11: at (-1.122, -2.472, -2.902); force (-0.0209, 0.0273, -0.0035)
H12: at (-2.912, -0.005, -4.276); force (-0.0584, 0.0266, -0.0815)
H13: at (-0.316, 3.337, -1.908); force (0.0124, -0.0363, -0.0104)
H14: at (1.363, 2.187, -6.153); force (-0.0143, 0.0070, -0.0309)
H15: at (3.725, 2.879, -3.851); force (-0.0053, -0.0111, -0.0164)
H16: at (3.105, -0.419, -4.663); force (-0.0016, 0.0209, -0.0150)
H17: at (2.681, -1.163, -0.111); force (-0.0032, -0.0143, 0.0236)
H18: at (3.264, 1.976, 0.341); force (0.0126, 0.0078, 0.0122)
H19: at (-1.054, 2.423, 2.943); force (-0.0434, 0.0719, 0.0228)
H20: at (0.294, -2.938, 3.311); force (0.0856, -0.2609, -0.0742)

**CC[C@@H](Cl)Cc1ccc(C(F)(F)F)cc1**

Energy above the relaxed shape: 0.0054 hartree

C1: at (3.564, 5.793, -1.922); force (0.0022, -0.0002, -0.0012)
C2: at (3.391, 3.289, -0.525); force (0.0603, 0.0052, -0.0281)
C3: at (3.729, 0.998, -2.213); force (0.0017, -0.0002, -0.0007)
Cl4: at (6.852, 0.998, -3.564); force (0.0000, -0.0002, -0.0002)
C5: at (3.359, -1.511, -0.836); force (0.0002, 0.0003, -0.0003)
C6: at (0.683, -1.837, 0.066); force (-0.0008, 0.0001, -0.0002)
C7: at (-1.239, -2.381, -1.660); force (0.0003, 0.0003, 0.0005)
C8: at (-3.726, -2.643, -0.868); force (0.0005, -0.0001, -0.0003)
C9: at (-4.313, -2.374, 1.680); force (0.0004, 0.0000, 0.0001)
C10: at (-7.005, -2.583, 2.531); force (-0.0004, -0.0005, 0.0006)
F11: at (-8.340, -4.153, 1.067); force (0.0001, 0.0001, 0.0000)
F12: at (-7.186, -3.430, 4.906); force (0.0002, 0.0001, -0.0003)
F13: at (-8.186, -0.341, 2.464); force (0.0000, 0.0003, -0.0001)
C14: at (-2.424, -1.838, 3.424); force (-0.0009, -0.0001, 0.0001)
C15: at (0.056, -1.570, 2.610); force (0.0004, 0.0002, -0.0005)
H16: at (2.145, 5.897, -3.412); force (-0.0002, 0.0000, 0.0000)
H17: at (5.416, 6.029, -2.788); force (-0.0007, 0.0003, 0.0002)
H18: at (3.250, 7.365, -0.635); force (-0.0002, 0.0002, 0.0003)
H19: at (1.684, 3.132, 0.293); force (-0.0642, -0.0057, 0.0306)
H20: at (4.797, 3.201, 0.984); force (0.0013, 0.0001, -0.0007)
H21: at (2.454, 1.111, -3.825); force (-0.0003, -0.0001, -0.0002)
H22: at (4.667, -1.587, 0.755); force (0.0001, -0.0002, 0.0001)
H23: at (3.856, -3.043, -2.119); force (0.0001, 0.0000, 0.0000)
H24: at (-0.781, -2.617, -3.639); force (-0.0001, -0.0001, 0.0001)
H25: at (-5.196, -3.080, -2.215); force (-0.0001, 0.0000, 0.0000)
H26: at (-2.887, -1.650, 5.403); force (0.0000, 0.0001, 0.0001)
H27: at (1.527, -1.158, 3.968); force (0.0002, -0.0001, 0.0002)

**C#Cc1cccc(C(N)=O)c1**

Energy above the relaxed shape: 0.3597 hartree

C1: at (2.148, -6.876, 1.850); force (-0.1594, 0.3177, -0.1995)
C2: at (1.438, -4.806, 0.884); force (0.0310, -0.0846, 0.0489)
C3: at (0.679, -2.444, -0.128); force (-0.0063, -0.0152, -0.0789)
C4: at (0.001, -2.476, -2.848); force (-0.0258, -0.0120, -0.0150)
C5: at (-0.967, -0.221, -4.212); force (0.1283, 0.0036, 0.3179)
C6: at (-0.793, 2.075, -2.808); force (0.0611, -0.1816, 0.0875)
C7: at (-0.089, 2.010, -0.050); force (0.0002, -0.1339, -0.1217)
C8: at (-0.476, 4.303, 0.858); force (-0.0041, -0.4877, 0.3969)
N9: at (-0.393, 4.256, 3.870); force (0.0088, 0.0379, -0.0074)
O10: at (-0.408, 6.060, 0.229); force (0.0103, 0.6654, -0.2964)
C11: at (0.713, -0.216, 1.220); force (-0.0457, 0.0288, -0.1400)
H12: at (2.844, -8.046, 2.704); force (0.1316, -0.2333, 0.1617)
H13: at (-0.142, -4.528, -3.959); force (0.0079, 0.0590, 0.0354)
H14: at (-1.466, -0.474, -5.764); force (-0.0838, -0.0283, -0.2524)
H15: at (-1.600, 3.460, -3.535); force (-0.0620, 0.1371, -0.0574)
H16: at (-0.593, 6.027, 4.936); force (-0.0020, -0.0538, -0.0363)
H17: at (-1.126, 2.726, 4.571); force (-0.0172, -0.0216, 0.0296)
H18: at (1.016, -0.328, 2.987); force (0.0273, 0.0027, 0.1270)